Acidities, calculated (gas phase, 298.15 K, from a machine-learned potential, ±0.6 kcal/mol)

CCC(O)Oc1nn[nH]n1

ion formed	atom	deprotonation enthalpy (kcal/mol)
CCC(O)Oc1nn[n-]n1	N	324.9

CCC(O)c1nc2c([nH]1)NCC2S(C)(=O)=O

ion formed	atom	deprotonation enthalpy (kcal/mol)
CCC(O)c1nc2c([n-]1)NCC2S(C)(=O)=O	N	328.2
CCC(O)c1nc2c([nH]1)[N-]CC2S(C)(=O)=O	N	350.4
CCC([O-])c1nc2c([nH]1)NCC2S(C)(=O)=O	O	350.8
[CH2-]S(=O)(=O)C1CNc2[nH]c(C(O)CC)nc21	C	365.2
CCC(O)c1nc2c([nH]1)NC[C-]2S(C)(=O)=O	C	366.4